# Molecules in contact (calculated, isolated molecules, best geometry found, against the relaxed molecules far apart, ±0.4 kJ/mol)

{"pair": "chlorine (ClCl) with carbon disulfide (S=C=S)", "interaction_energy_kj_per_mol": -8, "closest_contact": "Cl···S 3.32 Å"}
{"pair": "CC1OCCO1 with fluorobenzene (Fc1ccccc1)", "interaction_energy_kj_per_mol": -15, "closest_contact": "O···H 2.46 Å"}
{"pair": "CC(=N)OCO with acetylene (C#C)", "interaction_energy_kj_per_mol": -17, "closest_contact": "O···H 2.31 Å"}
{"pair": "C[C@@H]1CO1 with formaldehyde (C=O)", "interaction_energy_kj_per_mol": -20, "closest_contact": "H···O 2.57 Å"}
{"pair": "Br[C@@H]1CS1 with water (O)", "interaction_energy_kj_per_mol": -22, "closest_contact": "S···H 2.50 Å"}
{"pair": "Oc1ccon1 with fluoroform (FC(F)F)", "interaction_energy_kj_per_mol": -24, "closest_contact": "H···F 2.02 Å"}
{"pair": "C[C@@H](Cl)[N+](=O)[O-] with methyl formate (COC=O)", "interaction_energy_kj_per_mol": -24, "closest_contact": "H···O 2.16 Å"}
{"pair": "BCOC with formamide (NC=O)", "interaction_energy_kj_per_mol": -27, "closest_contact": "O···H 1.96 Å"}
{"pair": "methanol (CO) with methylamine (CN)", "interaction_energy_kj_per_mol": -31, "closest_contact": "H···N 1.91 Å"}
{"pair": "C1=COC=CC1 with OC=O", "interaction_energy_kj_per_mol": -32, "closest_contact": "O···H 1.80 Å"}
{"pair": "CS(=O)(=O)CF with aniline (Nc1ccccc1)", "interaction_energy_kj_per_mol": -34, "closest_contact": "O···H 2.63 Å"}
{"pair": "OC(=S)CCl with formaldehyde (C=O)", "interaction_energy_kj_per_mol": -40, "closest_contact": "H···O 1.74 Å"}

5
ClCl and S=C=S, interaction energy -8 kJ/mol
Cl 0.4489 -0.4603 1.5833
Cl -0.2099 -1.3715 3.2283
S -1.5337 0.2040 -1.9622
C -0.0810 0.6113 -1.6067
S 1.3757 1.0165 -1.2426

17
CC(=N)OCO and C#C, interaction energy -17 kJ/mol
C 1.5156 -1.1408 -0.5975
C 0.2864 -0.9631 0.2313
N 0.1934 -0.8627 1.4974
O -0.8121 -0.8811 -0.5425
C -2.0429 -0.7390 0.1742
O -2.1206 0.4671 0.8500
H 2.3902 -1.2704 0.0328
H 1.6471 -0.2582 -1.2213
H 1.4011 -2.0028 -1.2511
H 1.1066 -0.9544 1.9255
H -2.8119 -0.7521 -0.5886
H -2.1325 -1.5868 0.8528
H -1.5088 0.3724 1.5929
C 1.2379 2.9019 -0.9156
C 0.2082 2.3850 -0.5652
H 2.1404 3.3674 -1.2250
H -0.6979 1.9176 -0.2502